Reaction energies (computed, gas phase, 298.15 K, ±0.03 eV):

reaction: type, reaction enthalpy (eV), Gibbs energy of reaction (eV)
C#CC1CCC(SC)CCN1 + ClCl ⇌ C#CC1CCC(SC)CC(Cl)N1 + Cl: chlorination of a saturated carbon, -1.525, -1.508
C#CC1CCC(SC)CCN1 + C ⇌ C#C + CSC1CCNC(C)CC1: exchange of groups with methane, 0.231, 0.231
C#CC1CCC(SC)CCN1 + OO ⇌ C#CC1CCC(S(C)=O)CCN1 + O: oxidation of the sulfur atom with hydrogen peroxide, -2.324, -2.247
C#CC1CCC(SC)CCN1 + [H][H] ⇌ C=CC1CCC(SC)CCN1: hydrogenation of the C#C bond to C=C, -1.792, -1.398
C#CC1CCC(SC)CCN1 + ClCl ⇌ C#CC1CCC(Cl)(SC)CCN1 + Cl: chlorination of a saturated carbon, -1.387, -1.338
CN(C)CC(=O)C=CCCl + O ⇌ CN(C)CC(=O)C(O)CCCl: addition of water to the C=C bond, -0.528, 0.017
CN(C)CC(=O)C=CCCl + ClCl ⇌ CN(C)C(Cl)C(=O)C=CCCl + Cl: chlorination of a saturated carbon, -1.403, -1.367
CN(C)CC(=O)C=CCCl + ClCl ⇌ CN(CCl)CC(=O)C=CCCl + Cl: chlorination of a saturated carbon, -1.447, -1.423
CN(C)CC(=O)C=CCCl + BrBr ⇌ CN(C)CC(=O)C(Br)C(Br)CCl: addition of bromine to the C=C bond, -1.158, -0.614
CN(C)CC(=O)C=CCCl + Cl ⇌ CN(C)CC(=O)CC(Cl)CCl: addition of hydrogen chloride to the C=C bond, -0.657, -0.172
CN(C)CC(=O)C=CCCl + C ⇌ CC=CCCl + CN(C)CC=O: exchange of groups with methane, 0.410, 0.291
CN(C)CC(=O)C=CCCl + CN ⇌ CN=C(C=CCCl)CN(C)C + O: imine formation with methylamine, -0.065, -0.008
CN(C)CC(=O)C=CCCl + C#N ⇌ CN(C)CC(O)(C#N)C=CCCl: addition of hydrogen cyanide to the carbonyl group, -0.461, 0.045
CC(C)(C)c1cc2cccc(CN)c2[nH]1 + ClCl ⇌ CC(C)(C)c1cc2c(Cl)ccc(CN)c2[nH]1 + Cl: chlorination of the aromatic ring, -1.334, -1.313
CC(C)(C)c1cc2cccc(CN)c2[nH]1 + ClCl ⇌ CC(C)(C)c1cc2ccc(Cl)c(CN)c2[nH]1 + Cl: chlorination of the aromatic ring, -1.275, -1.256
CC(C)(C)c1cc2cccc(CN)c2[nH]1 + ClCl ⇌ CC(C)(C)c1cc2cccc(C(N)Cl)c2[nH]1 + Cl: chlorination of a saturated carbon, -1.433, -1.396
CC(C)(C)c1cc2cccc(CN)c2[nH]1 + C ⇌ CC(C)C + Cc1cc2cccc(CN)c2[nH]1: exchange of groups with methane, 0.195, 0.092
CC(C)(C)c1cc2cccc(CN)c2[nH]1 + O[N+](=O)[O-] ⇌ CC(C)(C)c1cc2cc([N+](=O)[O-])cc(CN)c2[nH]1 + O: nitration of the aromatic ring with nitric acid, -1.458, -1.394
CC(C)(C)c1cc2cccc(CN)c2[nH]1 + O[N+](=O)[O-] ⇌ CC(C)(C)c1[nH]c2c(CN)cccc2c1[N+](=O)[O-] + O: nitration of the aromatic ring with nitric acid, -1.294, -1.197
CC(C)(C)c1cc2cccc(CN)c2[nH]1 + ClCl ⇌ CC(C)(CCl)c1cc2cccc(CN)c2[nH]1 + Cl: chlorination of a saturated carbon, -1.241, -1.212
COC1CC(C(F)(F)F)OC1=O + ClCl ⇌ COC1CC(Cl)(C(F)(F)F)OC1=O + Cl: chlorination of a saturated carbon, -1.172, -1.136
COC1CC(C(F)(F)F)OC1=O + C ⇌ COC1CC(C)OC1=O + FC(F)F: exchange of groups with methane, 0.133, 0.053
COC1CC(C(F)(F)F)OC1=O + ClCl ⇌ COC1(Cl)CC(C(F)(F)F)OC1=O + Cl: chlorination of a saturated carbon, -1.328, -1.304